## Acidities, calculated (gas phase, 298.15 K, ±0.02 eV)

### O=C(CO)Cc1ccncc1

ion formed: atom; deprotonation enthalpy (eV)
- O=C([CH-]c1ccncc1)CO: C; 14.454
- O=C([CH-]O)Cc1ccncc1: C; 15.252
- O=C(C[O-])Cc1ccncc1: O; 15.478

### NC(=O)N1CCOC(O)C1

- NC(=O)N1CCOC([O-])C1: O; 15.092
- [NH-]C(=O)N1CCOC(O)C1: N; 15.101

### Cc1c(NN)nc(C(N)=O)c(F)c1C(=O)O

- Cc1c(NN)nc(C(N)=O)c(F)c1C(=O)[O-]: O; 14.172
- Cc1c([N-]N)nc(C(N)=O)c(F)c1C(=O)O: N; 14.689
- Cc1c(NN)nc(C([NH-])=O)c(F)c1C(=O)O: N; 15.217
- Cc1c(N[NH-])nc(C(N)=O)c(F)c1C(=O)O: N; 15.722

### O=C(NC1CNCCCNC1)NC1CCOC1

- O=C([N-]C1CNCCCNC1)NC1CCOC1: N; 15.368
- O=C([N-]C1CCOC1)NC1CNCCCNC1: N; 15.440
- O=C(NC1C[N-]CCCNC1)NC1CCOC1: N; 16.206

### COC(=O)c1cc(O)ccn1

- COC(=O)c1cc([O-])ccn1: O; 14.506

### O=[N+]([O-])C1CCCC(OS(=O)(=O)O)C1

- O=[N+]([O-])C1CCCC(OS(=O)(=O)[O-])C1: O; 13.205

### COOCS(C)=O

- [CH2-]S(=O)COOC: C; 15.949

### CC(=O)Nc1coc(S(C)(=O)=O)n1

- CC(=O)[N-]c1coc(S(C)(=O)=O)n1: N; 14.583
- [CH2-]S(=O)(=O)c1nc(NC(C)=O)co1: C; 15.350
- [CH2-]C(=O)Nc1coc(S(C)(=O)=O)n1: C; 15.569

### CSc1cnc(N)nc1

- CSc1cnc([NH-])nc1: N; 15.388